Conformers, calculated (isolated molecules, atoms numbered as in the SMILES, hydrogens last, machine-learned potential, ±0.4 kJ/mol)

CC(=O)C/C=C\N(C)C[Si](C)(C)C:

{"conformer": "1", "shape": "C1-C2-C4-C5 -79°; C2-C4-C5-C6 -74°; C5-C6-N7-C8 -13°; C6-N7-C9-Si10 -87°; N7-C9-Si10-C11 179°", "delta_e_kj_per_mol": 0.00}
{"conformer": "2", "shape": "C1-C2-C4-C5 -59°; C2-C4-C5-C6 -105°; C5-C6-N7-C8 -171°; C6-N7-C9-Si10 -144°; N7-C9-Si10-C11 -63°", "delta_e_kj_per_mol": 1.98}
{"conformer": "3", "shape": "C1-C2-C4-C5 -67°; C2-C4-C5-C6 -91°; C5-C6-N7-C8 166°; C6-N7-C9-Si10 -109°; N7-C9-Si10-C11 58°", "delta_e_kj_per_mol": 4.21}
{"conformer": "4", "shape": "C1-C2-C4-C5 -66°; C2-C4-C5-C6 -73°; C5-C6-N7-C8 -22°; C6-N7-C9-Si10 -115°; N7-C9-Si10-C11 -177°", "delta_e_kj_per_mol": 4.95}

N=C=NCc1cccs1:

{"conformer": "1", "shape": "C2-N3-C4-C5 -4°; N3-C4-C5-C6 93°", "delta_e_kj_per_mol": 0.00}
{"conformer": "2", "shape": "C2-N3-C4-C5 -61°; N3-C4-C5-C6 -105°", "delta_e_kj_per_mol": 2.99}
{"conformer": "3", "shape": "C2-N3-C4-C5 -67°; N3-C4-C5-C6 -107°", "delta_e_kj_per_mol": 3.13}

NC(=O)C/C=C/C(=O)CBr:

{"conformer": "1", "shape": "H11-N1-C2-O3 -1°; N1-C2-C4-C5 -147°; C2-C4-C5-C6 132°; C5-C6-C7-O8 178°; C6-C7-C9-Br10 -76°", "delta_e_kj_per_mol": 0.00}
{"conformer": "2", "shape": "H11-N1-C2-O3 2°; N1-C2-C4-C5 25°; C2-C4-C5-C6 -114°; C5-C6-C7-O8 -7°; C6-C7-C9-Br10 -61°", "delta_e_kj_per_mol": 1.32}
{"conformer": "3", "shape": "H11-N1-C2-O3 4°; N1-C2-C4-C5 134°; C2-C4-C5-C6 -135°; C5-C6-C7-O8 176°; C6-C7-C9-Br10 -75°", "delta_e_kj_per_mol": 1.91}
{"conformer": "4", "shape": "H11-N1-C2-O3 -7°; N1-C2-C4-C5 -96°; C2-C4-C5-C6 -8°; C5-C6-C7-O8 -1°; C6-C7-C9-Br10 64°", "delta_e_kj_per_mol": 2.71}

NC(=O)C/C=C\C(=O)CBr:

{"conformer": "1", "shape": "H11-N1-C2-O3 6°; N1-C2-C4-C5 90°; C2-C4-C5-C6 -99°; C5-C6-C7-O8 21°; C6-C7-C9-Br10 62°; hydrogen bond N1-H···O8 2.07 Å", "delta_e_kj_per_mol": 0.00}
{"conformer": "2", "shape": "H11-N1-C2-O3 172°; N1-C2-C4-C5 89°; C2-C4-C5-C6 -98°; C5-C6-C7-O8 21°; C6-C7-C9-Br10 -71°; hydrogen bond N1-H···O8 2.06 Å", "delta_e_kj_per_mol": 0.12}